Isomers, computed (isolated molecules, 298.15 K, from a machine-learned potential, ±0.3 kcal/mol):

C9H11ClO:

| isomer | ΔH relative to the lowest isomer listed (kcal/mol) |
| --- | --- |
| ClC[C@H]1C=C[C@@H]([C@@H]2CO2)C=C1 | 0.0 |
| ClC[C@H]1C=C[C@H]([C@@H]2CO2)C=C1 | 0.0 |

C19H25FNOP:

| isomer | ΔH relative to the lowest isomer listed (kcal/mol) |
| --- | --- |
| C#CN(c1cc(F)ccc1P(C)C)[C@@H]1C[C@@H]2CCC[C@H]2[C@@H]1OC | 7.6 |
| C#CN(c1cc(F)ccc1P(C)C)[C@@H]1C[C@@H]2CCC[C@H]2[C@H]1OC | 5.5 |
| C#CN(c1cc(F)ccc1P(C)C)[C@@H]1C[C@@H]2CCC[C@@H]2[C@H]1OC | 0.0 |
| C#CN(c1cc(F)ccc1P(C)C)[C@@H]1C[C@@H]2CCC[C@@H]2[C@@H]1OC | 1.7 |

C12H14O4:

| isomer | ΔH relative to the lowest isomer listed (kcal/mol) |
| --- | --- |
| CC(=O)O[C@@H](C[C@H]1CO1)Oc1ccccc1 | 0.5 |
| CC(=O)O[C@@H](C[C@@H]1CO1)Oc1ccccc1 | 0.0 |